Distorted molecules, calculated positions (Å) and forces (eV/Å, ±0.009). Atoms in the order of the SMILES, hydrogens last

C=C[C@@H](S/C=C\F)C(=O)OC

Energy above the relaxed shape: 3.411 eV

20
positions, forces
C 0.337 2.701 -1.159 -0.011 7.430 0.163
C 0.046 1.756 -0.374 -0.731 -1.672 2.656
C 0.376 0.440 -0.867 -1.702 -4.540 4.450
S 1.892 -0.346 0.128 -1.357 0.944 0.195
C 1.303 -0.129 1.818 -5.177 -0.735 -6.638
C 2.092 -0.235 2.763 3.623 1.793 9.439
F 3.414 0.044 2.766 0.450 -0.760 -1.235
C -0.870 -0.557 -0.594 0.371 1.062 0.754
O -1.569 -0.419 0.431 1.428 -0.967 -2.754
O -1.042 -1.475 -1.612 -0.871 1.271 2.939
C -2.167 -2.440 -1.204 7.133 -2.322 -6.888
H 0.232 3.827 -0.813 0.030 -2.394 -0.818
H 0.735 2.592 -2.100 0.855 -0.421 -1.980
H -0.379 1.967 0.653 0.587 -0.873 -1.378
H 0.782 0.108 -1.748 0.560 0.788 -2.820
H 0.171 -0.186 1.862 1.667 -0.036 0.458
H 1.861 -0.120 3.913 -0.433 -0.747 -2.499
H -2.963 -1.920 -1.128 -5.580 3.188 0.755
H -2.051 -3.005 -2.299 -1.074 0.574 3.429
H -1.773 -2.892 -0.372 0.231 -1.583 1.771

C=C(C)[C@@H]1C(=O)N[C@@H]1N

Energy above the relaxed shape: 6.532 eV

19
positions, forces
C -0.896 -0.867 -1.665 -10.502 2.361 12.005
C -1.013 -0.143 -0.473 4.169 -0.608 -6.097
C -1.863 -0.321 0.509 -12.983 -0.480 5.125
C -0.134 0.915 -0.246 5.495 1.187 3.187
C 1.123 0.894 -1.094 0.258 6.224 -4.171
O 1.280 1.507 -2.196 -0.633 -2.770 1.743
N 2.063 0.733 -0.188 -1.163 -1.249 3.537
C 1.177 0.532 1.009 0.447 -1.464 -1.117
N 1.086 -0.824 1.506 -0.853 -3.721 -3.154
H -0.190 -0.853 -2.152 12.343 0.872 -9.158
H -1.737 -1.342 -1.903 -2.807 -2.673 -1.020
H -2.759 -1.039 0.197 1.905 0.729 0.592
H -2.757 0.700 0.612 2.710 -2.090 -0.313
H -1.798 -0.510 1.602 1.401 0.125 -0.998
H -0.381 1.897 0.255 -0.462 -1.013 -1.531
H 3.046 0.680 -0.148 0.981 0.107 -0.720
H 1.421 1.192 1.886 -0.579 -0.255 -1.140
H 1.918 -1.318 1.845 0.122 1.225 0.280
H 0.904 -1.639 0.597 0.151 3.495 2.954